Calculated bond strengths (isolated molecules, 298.15 K, ±0.5 kcal/mol):

CC(C)c1cccc(S)c1

bond	radicals formed	bond dissociation enthalpy (kcal/mol)
C-C	[CH3] + C[CH]c1cccc(S)c1	76.6
C-C	C[CH]C + Sc1c[c]ccc1	100.8
C-S	CC(C)c1c[c]ccc1 + [SH]	87.6
C-H	[CH2]C(C)c1cccc(S)c1 + [H]	101.5
C-H	C[C](C)c1cccc(S)c1 + [H]	86.9
C-H	CC(C)c1[c]ccc(S)c1 + [H]	112.7
C-H	CC(C)c1c[c]cc(S)c1 + [H]	112.4
C-H	CC(C)c1cc[c]c(S)c1 + [H]	113.1
S-H	CC(C)c1cccc([S])c1 + [H]	80.2
C-H	CC(C)c1[c]c(S)ccc1 + [H]	112.1

CCc1cccc(C=O)c1

bond	radicals formed	bond dissociation enthalpy (kcal/mol)
C-C	[CH3] + [CH2]c1cccc(C=O)c1	77.8
C-C	[CH2]C + O=Cc1c[c]ccc1	102.6
C-C	CCc1c[c]ccc1 + [CH]=O	99.1
C-H	[CH2]Cc1cccc(C=O)c1 + [H]	101.9
C-H	C[CH]c1cccc(C=O)c1 + [H]	87.7
C-H	CCc1[c]ccc(C=O)c1 + [H]	112.7
C-H	CCc1c[c]cc(C=O)c1 + [H]	112.7
C-H	CCc1cc[c]c(C=O)c1 + [H]	113.6
C-H	CCc1cccc([C]=O)c1 + [H]	90.8
C-H	CCc1[c]c(C=O)ccc1 + [H]	113.2

CCc1cccc(F)c1

bond	radicals formed	bond dissociation enthalpy (kcal/mol)
C-C	[CH3] + [CH2]c1cccc(F)c1	77.7
C-C	[CH2]C + Fc1c[c]ccc1	102.6
C-F	CCc1c[c]ccc1 + [F]	126.6
C-H	[CH2]Cc1cccc(F)c1 + [H]	101.8
C-H	C[CH]c1cccc(F)c1 + [H]	87.3
C-H	CCc1[c]ccc(F)c1 + [H]	113.5
C-H	CCc1c[c]cc(F)c1 + [H]	112.8
C-H	CCc1cc[c]c(F)c1 + [H]	115.4
C-H	CCc1[c]c(F)ccc1 + [H]	115.1

CCc1cccc(N)c1

bond	radicals formed	bond dissociation enthalpy (kcal/mol)
C-C	[CH3] + [CH2]c1cccc(N)c1	77.5
C-C	[CH2]C + Nc1c[c]ccc1	101.9
C-N	CCc1c[c]ccc1 + [NH2]	103.8
C-H	[CH2]Cc1cccc(N)c1 + [H]	101.7
C-H	C[CH]c1cccc(N)c1 + [H]	87.6
C-H	CCc1[c]ccc(N)c1 + [H]	113.5
C-H	CCc1c[c]cc(N)c1 + [H]	112.3
C-H	CCc1cc[c]c(N)c1 + [H]	113.4
N-H	CCc1cccc([NH])c1 + [H]	90.7
C-H	CCc1[c]c(N)ccc1 + [H]	113.1

CCc1cccc(O)c1

bond	radicals formed	bond dissociation enthalpy (kcal/mol)
C-C	[CH3] + [CH2]c1cccc(O)c1	77.5
C-C	[CH2]C + Oc1c[c]ccc1	102.2
C-O	CCc1c[c]ccc1 + [OH]	111.3
C-H	[CH2]Cc1cccc(O)c1 + [H]	101.6
C-H	C[CH]c1cccc(O)c1 + [H]	87.4
C-H	CCc1[c]ccc(O)c1 + [H]	113.6
C-H	CCc1c[c]cc(O)c1 + [H]	112.5
C-H	CCc1cc[c]c(O)c1 + [H]	113.5
O-H	CCc1cccc([O])c1 + [H]	87.2
C-H	CCc1[c]c(O)ccc1 + [H]	113.2

CCc1cccc(OC(C)=O)c1

bond	radicals formed	bond dissociation enthalpy (kcal/mol)
C-C	[CH3] + [CH2]c1cccc(OC(C)=O)c1	77.8
C-C	[CH2]C + CC(=O)Oc1c[c]ccc1	102.6
C-O	CCc1c[c]ccc1 + CC([O])=O	100.0
C-O	CCc1cccc([O])c1 + C[C]=O	76.0
C-C	CCc1cccc(O[C]=O)c1 + [CH3]	93.7
C-H	[CH2]Cc1cccc(OC(C)=O)c1 + [H]	101.8
C-H	C[CH]c1cccc(OC(C)=O)c1 + [H]	87.6
C-H	CCc1[c]ccc(OC(C)=O)c1 + [H]	113.2
C-H	CCc1c[c]cc(OC(C)=O)c1 + [H]	112.8
C-H	CCc1cc[c]c(OC(C)=O)c1 + [H]	114.2
C-H	[CH2]C(=O)Oc1cccc(CC)c1 + [H]	98.7
C-H	CCc1[c]c(OC(C)=O)ccc1 + [H]	113.4

CCc1cccc(OC)c1

bond	radicals formed	bond dissociation enthalpy (kcal/mol)
C-C	[CH3] + [CH2]c1cccc(OC)c1	77.4
C-C	[CH2]C + COc1c[c]ccc1	101.9
C-O	CCc1c[c]ccc1 + C[O]	101.6
C-O	CCc1cccc([O])c1 + [CH3]	64.6
C-H	[CH2]Cc1cccc(OC)c1 + [H]	101.6
C-H	C[CH]c1cccc(OC)c1 + [H]	87.2
C-H	CCc1[c]ccc(OC)c1 + [H]	113.5
C-H	CCc1c[c]cc(OC)c1 + [H]	112.2
C-H	CCc1cc[c]c(OC)c1 + [H]	112.8
C-H	[CH2]Oc1cccc(CC)c1 + [H]	97.5
C-H	CCc1[c]c(OC)ccc1 + [H]	112.4

CCc1cccc(P(C)C)c1

bond	radicals formed	bond dissociation enthalpy (kcal/mol)
C-C	[CH3] + [CH2]c1cccc(P(C)C)c1	77.5
C-C	[CH2]C + CP(C)c1c[c]ccc1	101.8
C-P	CCc1c[c]ccc1 + C[P]C	85.0
C-P	CCc1cccc([P]C)c1 + [CH3]	70.0
C-H	[CH2]Cc1cccc(P(C)C)c1 + [H]	101.8
C-H	C[CH]c1cccc(P(C)C)c1 + [H]	87.3
C-H	CCc1[c]ccc(P(C)C)c1 + [H]	112.5
C-H	CCc1c[c]cc(P(C)C)c1 + [H]	112.0
C-H	CCc1cc[c]c(P(C)C)c1 + [H]	111.6
C-H	[CH2]P(C)c1cccc(CC)c1 + [H]	97.0
C-H	CCc1[c]c(P(C)C)ccc1 + [H]	111.2